Calculated positions (Å), relaxed molecules. Atoms in the order of the SMILES, hydrogens last

atom x y z
C1 -1.002 0.730 -2.227
C2 -1.336 -0.457 -1.727
C3 -0.472 -1.677 -1.786
C4 -0.130 -2.213 -0.396
N5 0.734 -1.277 0.298
C6 0.294 -0.765 1.371
C7 1.084 0.258 2.132
C8 0.407 1.611 1.955
C9 0.805 2.390 0.732
O10 -0.428 1.999 2.740
H11 -1.666 1.580 -2.157
H12 -0.054 0.878 -2.728
H13 -2.293 -0.568 -1.227
H14 0.452 -1.454 -2.319
H15 -0.992 -2.467 -2.333
H16 -1.052 -2.412 0.166
H17 0.413 -3.152 -0.500
H18 -0.695 -1.016 1.771
H19 2.098 0.275 1.739
H20 1.083 0.020 3.195
H21 0.155 3.251 0.608
H22 1.838 2.720 0.838
H23 0.758 1.744 -0.146

Bonds of each atom but hydrogen, with their lengths:
C1: C2 1.331, H11 1.081, H12 1.082
C2: C1 1.331, C3 1.496, H13 1.085
C3: C2 1.496, C4 1.529, H14 1.090, H15 1.093
C4: C3 1.529, N5 1.451, H16 1.098, H17 1.090
N5: C4 1.451, C6 1.268
C6: N5 1.268, C7 1.500, H18 1.096
C7: C6 1.500, C8 1.523, H19 1.088, H20 1.089
C8: C7 1.523, C9 1.504, O10 1.210
C9: C8 1.504, H21 1.086, H22 1.090, H23 1.091
O10: C8 1.210

Double bonds: C1=C2, N5=C6, C8=O10

SMILES: C=CCC/N=C/CC(C)=O

atom x y z
C1 0.577 -1.886 1.552
S2 -0.416 -0.555 2.240
O3 0.516 0.499 2.716
C4 -1.179 0.059 0.682
C5 -2.540 0.641 1.034
C6 -3.440 0.786 -0.165
O7 -3.163 0.397 -1.272
C8 -0.295 1.112 0.011
C9 0.874 0.548 -0.742
C10 2.180 0.692 -0.282
C11 3.219 0.122 -1.010
N12 3.046 -0.568 -2.142
C13 1.790 -0.693 -2.581
C14 0.685 -0.160 -1.927
H15 1.267 -1.506 0.804
H16 1.122 -2.313 2.391
H17 -0.093 -2.632 1.128
H18 -1.317 -0.808 0.034
H19 -2.442 1.618 1.515
H20 -3.076 0.011 1.751
H21 -4.413 1.270 0.031
H22 0.055 1.801 0.781
H23 -0.926 1.667 -0.686
H24 2.378 1.214 0.642
H25 4.240 0.218 -0.666
H26 1.662 -1.246 -3.502
H27 -0.308 -0.292 -2.336

Bonds of each atom but hydrogen, with their lengths:
C1: S2 1.797, H15 1.086, H16 1.088, H17 1.089
S2: C1 1.797, O3 1.485, C4 1.840
O3: S2 1.485
C4: S2 1.840, C5 1.521, C8 1.530, H18 1.091
C5: C4 1.521, C6 1.506, H19 1.093, H20 1.095
C6: C5 1.506, O7 1.206, H21 1.104
O7: C6 1.206
C8: C4 1.530, C9 1.501, H22 1.091, H23 1.092
C9: C8 1.501, C10 1.392, C14 1.393
C10: C9 1.392, C11 1.391, H24 1.080
C11: C10 1.391, N12 1.337, H25 1.082
N12: C11 1.337, C13 1.336
C13: N12 1.336, C14 1.390, H26 1.082
C14: C9 1.393, C13 1.390, H27 1.082

Double bonds: S2=O3, C6=O7
Aromatic bonds: C9:C10, C9:C14, C10:C11, C11:N12, N12:C13, C13:C14

SMILES: C[S@@](=O)[C@@H](CC=O)Cc1ccncc1

atom x y z
C1 -2.056 -2.504 1.286
C2 -1.154 -3.355 0.800
O3 -0.331 -3.187 -0.269
C4 -0.441 -1.961 -0.978
C5 0.156 -0.812 -0.219
C6 -0.312 0.439 -0.270
Si7 0.483 1.900 0.578
C8 -0.753 2.638 1.771
C9 1.998 1.319 1.501
C10 0.947 3.164 -0.713
C11 0.320 -2.225 -2.281
C12 0.213 -1.097 -3.202
N13 0.108 -0.197 -3.921
H14 -2.222 -1.517 0.887
H15 -2.639 -2.817 2.137
H16 -0.990 -4.330 1.237
H17 -1.492 -1.758 -1.209
H18 1.052 -1.060 0.343
H19 -1.214 0.601 -0.861
H20 -0.337 3.512 2.273
H21 -1.659 2.952 1.250
H22 -1.039 1.914 2.535
H23 2.463 2.157 2.024
H24 2.743 0.899 0.824
H25 1.748 0.562 2.244
H26 1.399 4.043 -0.253
H27 0.069 3.492 -1.272
H28 1.658 2.749 -1.428
H29 -0.085 -3.117 -2.757
H30 1.370 -2.408 -2.056

Bonds of each atom but hydrogen, with their lengths:
C1: C2 1.332, H14 1.077, H15 1.078
C2: C1 1.332, O3 1.360, H16 1.081
O3: C2 1.360, C4 1.421
C4: O3 1.421, C5 1.501, C11 1.532, H17 1.095
C5: C4 1.501, C6 1.337, H18 1.086
C6: C5 1.337, Si7 1.867, H19 1.090
Si7: C6 1.867, C8 1.870, C9 1.867, C10 1.865
C8: Si7 1.870, H20 1.090, H21 1.091, H22 1.091
C9: Si7 1.867, H23 1.092, H24 1.091, H25 1.090
C10: Si7 1.865, H26 1.090, H27 1.091, H28 1.090
C11: C4 1.532, C12 1.460, H29 1.089, H30 1.089
C12: C11 1.460, N13 1.157
N13: C12 1.157

Double bonds: C1=C2, C5=C6
Triple bond: C12#N13

SMILES: C=CO[C@@H](/C=C/[Si](C)(C)C)CC#N

atom x y z
C1 1.180 -0.523 1.606
C2 0.355 0.360 1.027
C3 0.572 0.896 -0.325
C4 0.820 0.166 -1.418
C5 0.854 -1.320 -1.445
F6 0.281 -1.759 -2.599
F7 2.142 -1.772 -1.459
S8 -0.974 1.054 1.958
C9 -2.318 0.959 0.757
H10 2.084 -0.840 1.105
H11 0.979 -0.900 2.598
H12 0.502 1.973 -0.424
H13 0.990 0.647 -2.373
H14 0.344 -1.790 -0.609
H15 -2.536 -0.075 0.502
H16 -3.187 1.399 1.241
H17 -2.087 1.525 -0.142

Bonds of each atom but hydrogen, with their lengths:
C1: C2 1.340, H10 1.081, H11 1.080
C2: C1 1.340, C3 1.470, S8 1.765
C3: C2 1.470, C4 1.338, H12 1.084
C4: C3 1.338, C5 1.487, H13 1.083
C5: C4 1.487, F6 1.361, F7 1.365, H14 1.086
F6: C5 1.361
F7: C5 1.365
S8: C2 1.765, C9 1.805
C9: S8 1.805, H15 1.087, H16 1.088, H17 1.087

Double bonds: C1=C2, C3=C4

SMILES: C=C(/C=C\C(F)F)SC

atom x y z
N1 -2.293 1.070 -1.056
C2 -1.250 0.938 -0.171
N3 -0.048 0.801 -0.554
C4 0.938 0.551 0.480
C5 1.542 -0.830 0.298
N6 0.502 -1.842 0.468
H7 -2.020 1.302 -1.995
H8 -3.106 1.554 -0.720
H9 -1.549 0.911 0.880
H10 1.729 1.297 0.395
H11 0.501 0.616 1.485
H12 2.303 -0.986 1.062
H13 2.033 -0.868 -0.680
H14 -0.176 -1.746 -0.277
H15 0.896 -2.768 0.383

Bonds of each atom but hydrogen, with their lengths:
N1: C2 1.374, H7 1.005, H8 1.004
C2: N1 1.374, N3 1.269, H9 1.093
N3: C2 1.269, C4 1.450
C4: N3 1.450, C5 1.518, H10 1.091, H11 1.098
C5: C4 1.518, N6 1.461, H12 1.090, H13 1.095
N6: C5 1.461, H14 1.012, H15 1.010

Double bond: C2=N3

SMILES: N/C=N/CCN

atom x y z
C1 2.343 -3.514 0.518
P2 1.068 -2.269 0.973
C3 -0.378 -3.052 0.148
C4 1.473 -1.005 -0.287
C5 2.347 0.177 0.074
C6 1.088 0.441 -0.091
C7 -0.025 1.355 -0.110
C8 0.152 2.701 0.229
C9 -0.921 3.573 0.214
C10 -2.190 3.104 -0.146
C11 -3.304 4.006 -0.158
N12 -4.205 4.734 -0.167
C13 -2.376 1.765 -0.488
C14 -1.294 0.897 -0.470
H15 3.329 -3.141 0.793
H16 2.166 -4.438 1.068
H17 2.331 -3.730 -0.552
H18 -0.188 -3.236 -0.911
H19 -1.252 -2.409 0.247
H20 -0.603 -4.000 0.635
H21 1.529 -1.380 -1.313
H22 3.350 0.485 0.302
H23 1.135 3.053 0.509
H24 -0.792 4.613 0.478
H25 -3.359 1.414 -0.764
H26 -1.425 -0.143 -0.733

Bonds of each atom but hydrogen, with their lengths:
C1: P2 1.839, H15 1.089, H16 1.090, H17 1.092
P2: C1 1.839, C3 1.840, C4 1.830
C3: P2 1.840, H18 1.092, H19 1.090, H20 1.089
C4: P2 1.830, C5 1.514, C6 1.509, H21 1.094
C5: C4 1.514, C6 1.297, H22 1.074
C6: C4 1.509, C5 1.297, C7 1.440
C7: C6 1.440, C8 1.399, C14 1.396
C8: C7 1.399, C9 1.383, H23 1.081
C9: C8 1.383, C10 1.400, H24 1.081
C10: C9 1.400, C11 1.433, C13 1.394
C11: C10 1.433, N12 1.158
N12: C11 1.158
C13: C10 1.394, C14 1.387, H25 1.080
C14: C7 1.396, C13 1.387, H26 1.081

Double bond: C5=C6
Triple bond: C11#N12
Aromatic bonds: C7:C8, C7:C14, C8:C9, C9:C10, C10:C13, C13:C14

SMILES: CP(C)[C@@H]1C=C1c1ccc(C#N)cc1